Calculated bonds broken and formed (gas phase, 298.15 K, bond dissociation enthalpies in kcal/mol, ±0.5 kcal/mol)

CCN1CCN(N(C)C)CC1 + hydrogen bromide (Br) -> CCN1CCN(Br)CC1 + dimethylamine (CNC)
Broken: N-N in CCN1CCN(N(C)C)CC1 57.8, Br-H in hydrogen bromide (Br) 87.2
Formed: N-Br in CCN1CCN(Br)CC1 48.9, N-H in dimethylamine (CNC) 93.8
ΔH = 145.0 - 142.7 = 2.3 kcal/mol